Weakest bonds of unstable molecules (calculated, gas phase, 298.15 K, ±0.5 kcal/mol)

molecule: weakest bond; bond dissociation enthalpy (kcal/mol)
COOc1ncccc1C: O-O; 20.2
CN(CCCO)[N+](=O)[O-]: N-N; 46.8
COOC(=O)C[N+](=O)[O-]: O-O; 39.0